Bonds broken and formed (calculated, isolated molecules, 298.15 K, bond dissociation enthalpies in kJ/mol, ±2 kJ/mol):

CC(=O)N1CCOC(O)C1 + CCl → CO + CC(=O)N1CCOC(Cl)C1: ΔH 30 kJ/mol
  broken: O-C in CC(=O)N1CCOC(O)C1 423, C-Cl in CCl 350
  formed: O-C in CO 384, C-Cl in CC(=O)N1CCOC(Cl)C1 359

CC(=O)N1CCOC(S)C1 + F → CC(=O)N1CCOC(F)C1 + S: ΔH 3 kJ/mol
  broken: C-S in CC(=O)N1CCOC(S)C1 310, F-H in F 570
  formed: C-F in CC(=O)N1CCOC(F)C1 497, S-H in S 380

CC(=O)NC1CN(C(=O)O)CCO1 + F → CC(=O)F + NC1CN(C(=O)O)CCO1: ΔH 27 kJ/mol
  broken: C-N in CC(=O)NC1CN(C(=O)O)CCO1 398, F-H in F 570
  formed: C-F in CC(=O)F 509, N-H in NC1CN(C(=O)O)CCO1 432

CC(=O)NC1CN(C(C)=O)CCO1 + F → CC(=O)NF + CC(=O)N1CCOCC1: ΔH 272 kJ/mol
  broken: N-C in CC(=O)NC1CN(C(C)=O)CCO1 411, F-H in F 570
  formed: N-F in CC(=O)NF 301, C-H in CC(=O)N1CCOCC1 408